Computed geometry and vibrations (gas phase, Å, at the energy minimum)

C=CCCN(C=O)Cc1ccncc1, C11H14N2O:

28
C=CCCN(C=O)Cc1ccncc1
C 2.6008 -1.4799 0.9487
C -0.2638 -1.3537 -2.0383
C -0.0859 1.1620 1.4112
H -0.4491 0.7005 2.3304
H 3.4615 0.4182 -1.5303
C 1.0987 0.3894 0.8857
C 1.5134 -0.7956 1.4816
H 1.5387 1.7627 -0.7118
H -0.0662 -1.2735 -3.0975
H 0.5445 -1.6997 -1.4063
H 0.2183 2.1855 1.6287
O -0.4307 3.1728 -0.4597
N -1.2011 1.2422 0.4797
C -1.8010 -1.1243 -0.0784
C 2.8902 0.0872 -0.6727
C 1.8173 0.8422 -0.2185
H -0.9543 -1.5214 0.4818
C -2.2329 0.2238 0.5015
H 2.9330 -2.4082 1.3959
H -3.0812 0.6080 -0.0671
N 3.2879 -1.0620 -0.1155
H -2.1737 2.2762 -0.9932
C -1.4539 -1.0390 -1.5309
H -2.5684 0.0903 1.5324
C -1.2658 2.2922 -0.3739
H 0.9971 -1.1917 2.3467
H -2.2384 -0.6873 -2.1946
H -2.6352 -1.8168 0.0643

Frequencies (harmonic, cm-1): 32, 46, 58, 91, 106, 122, 179, 226, 259, 267, 334, 383, 391, 393, 436, 459, 497, 610, 647, 654, 677, 749, 802, 845, 857, 881, 901, 950, 956, 977, 987, 989, 1008, 1011, 1016, 1025, 1043, 1094, 1108, 1138, 1196, 1235, 1244, 1249, 1262, 1274, 1322, 1328, 1358, 1371, 1387, 1408, 1427, 1445, 1460, 1466, 1473, 1489, 1496, 1530, 1610, 1647, 1696, 1739, 2996, 3028, 3038, 3051, 3082, 3100, 3111, 3133, 3143, 3166, 3176, 3183, 3207, 3236
Zero-point energy: 147.2 kcal/mol
Entropy at 298.15 K (vibrations below 60 cm^-1 counted as 60): 480.4 J/(mol K)
Rotational constants (GHz): 0.947, 0.574, 0.486

CCCOC(=O)OCC(=O)OC, C7H12O5:

24
CCCOC(=O)OCC(=O)OC
H 1.8148 -2.2842 -1.7378
H -3.8216 1.3814 0.8922
H 3.5857 1.0472 0.8471
H -0.9355 1.5173 -0.1545
O -0.3365 -1.1668 1.0024
C 2.0561 -0.4954 -0.6008
O 0.0035 -1.6225 -1.1806
H -3.3594 1.2547 -0.7956
O 3.3167 -0.7145 -0.2140
H -3.8209 -0.9566 0.1910
C 4.0676 0.4762 0.0586
C -2.8843 -0.4446 0.3964
O 1.5560 0.5868 -0.7352
H -1.4030 1.6319 1.5369
C -0.7355 -1.2332 -0.1298
H -2.5339 -0.7031 1.3930
C -3.0238 1.0519 0.2225
C 1.3666 -1.8168 -0.8653
H -1.8947 2.8853 0.3949
O -1.9543 -0.9698 -0.5734
H 4.1387 1.0884 -0.8363
C -1.7398 1.8146 0.5168
H 5.0471 0.1362 0.3720
H 1.4903 -2.4644 -0.0005

Frequencies (harmonic, cm-1): 35, 41, 56, 87, 113, 128, 146, 162, 234, 245, 260, 306, 342, 369, 384, 486, 577, 583, 696, 728, 782, 805, 876, 913, 919, 947, 997, 1034, 1061, 1086, 1126, 1184, 1187, 1204, 1220, 1252, 1298, 1304, 1319, 1337, 1395, 1418, 1426, 1436, 1473, 1482, 1485, 1498, 1502, 1509, 1510, 1521, 1805, 1825, 3039, 3044, 3069, 3078, 3088, 3094, 3121, 3127, 3145, 3153, 3153, 3186
Zero-point energy: 123.5 kcal/mol
Entropy at 298.15 K (vibrations below 60 cm^-1 counted as 60): 481.4 J/(mol K)
Rotational constants (GHz): 1.779, 0.514, 0.439

CC(=O)OC[C@@H](O)[C@@H](O)C=O, C6H10O5:

21
CC(=O)OC[C@@H](O)[C@@H](O)C=O
H -1.0488 -0.7117 1.1822
H 0.8747 0.8238 -0.5751
C -0.1555 2.0239 0.8737
C -0.0673 0.7794 -0.0157
H 0.7229 -4.1653 -0.2742
H 1.3624 2.9433 1.5635
C -0.1583 -2.2703 -0.6563
C 0.5452 -3.5064 -1.1211
O 0.6137 4.1360 0.1385
O 0.9352 2.0942 1.7461
H 0.5918 -0.2610 1.7294
H -1.0249 3.3267 -0.7229
H -1.4346 -0.0707 -1.0928
C -0.0374 -0.4542 0.8667
O -1.2509 -1.9128 -1.0364
O -1.1809 0.8378 -0.8796
H 1.5131 -3.2355 -1.5369
H -0.0590 -4.0074 -1.8682
H -1.0998 1.9659 1.4303
O 0.5734 -1.5990 0.2370
C -0.2150 3.2634 0.0119

Frequencies (harmonic, cm-1): 27, 42, 69, 98, 111, 142, 197, 272, 284, 306, 344, 414, 444, 472, 497, 544, 580, 623, 667, 774, 848, 866, 939, 971, 1011, 1072, 1077, 1105, 1119, 1148, 1180, 1258, 1287, 1302, 1307, 1347, 1378, 1385, 1407, 1416, 1435, 1478, 1479, 1488, 1493, 1763, 1775, 2994, 3012, 3050, 3069, 3072, 3144, 3162, 3186, 3692, 3700
Zero-point energy: 104.8 kcal/mol
Entropy at 298.15 K (vibrations below 60 cm^-1 counted as 60): 454.5 J/(mol K)
Rotational constants (GHz): 2.807, 0.511, 0.466